Isomers (calculated, gas phase, 298.15 K):

C11H13NO3 (±0.7 kcal/mol)

isomer: ΔH relative to the lowest isomer listed (kcal/mol)
- COCC(=O)O/N=C/Cc1ccccc1: 53.2
- COC(=O)c1cc(CO)nc(C2CC2)c1: 18.5
- CO[C@@H]1C(=O)OC[C@H]1c1ccc(N)cc1: 9.0
- COc1ccc([C@@H]2COC(=O)[C@H]2N)cc1: 8.5
- CC(=O)OCC(=O)c1cccc(CN)c1: 0.0

C10H13NO3 (±0.2 kcal/mol)

- CC(=O)OCN(C)/C=C\c1ccco1: 5.7
- CC(=O)OCN(C)/C=C/c1ccco1: 0.0

C10H6F6O (±0.7 kcal/mol)

- FC(F)(F)c1ccc([C@@H]2O[C@H]2C(F)(F)F)cc1: 26.2
- FC(F)(F)/C=C/c1cccc(OC(F)(F)F)c1: 13.3
- FC(F)(F)O/C=C\c1ccc(C(F)(F)F)cc1: 13.1
- O=C(CC(F)(F)F)c1cccc(C(F)(F)F)c1: 0.0

C10H9N3OS (±0.7 kcal/mol)

- CC(=O)n1ncc(Sc2ccccc2)n1: 33.7
- S=C(Nc1ccncc1)Nc1ccco1: 29.9
- O=C(Cc1cnsn1)Nc1ccccc1: 3.7
- NC(=O)CSc1ccnc2ccncc12: 0.0

C7H12O6S (±0.6 kcal/mol)

- COCCC(=O)OC(=O)CS(C)(=O)=O: 28.5
- CC(=O)OCC(=O)C[C@@H](O)S(C)(=O)=O: 19.6
- CS(=O)(=O)CC(=O)OC(=O)CCCO: 16.1
- COC(=O)C[C@@H](OC(C)=O)S(C)(=O)=O: 11.3
- CS(=O)(=O)[C@@H](O)CC(=O)CCC(=O)O: 8.6
- CC(=O)OC(CS(C)(=O)=O)OC(C)=O: 5.2
- CC(=O)O[C@@H](CCC(=O)O)S(C)(=O)=O: 1.1
- C[C@@H](CC(=O)O)OC(=O)CS(C)(=O)=O: 0.0

C11H13F3N2O2S (±0.3 kcal/mol)

- O=C(N[C@@H]1CCSC[C@@H]1OC(F)(F)F)c1ccc[nH]1: 0.3
- O=C(N[C@@H]1CCSC[C@H]1OC(F)(F)F)c1ccc[nH]1: 0.0